**Electron affinities of radicals, calculated (gas phase, 298.15 K, ±0.02 eV)**

radical                    anion                       electron affinity (eV)
COC([O])(CC(N)=O)C1CC1     COC([O-])(CC(N)=O)C1CC1     3.302
COC(O)([CH]C(N)=O)C1CC1    COC(O)([CH-]C(N)=O)C1CC1    2.231
COC(O)(CC([NH])=O)C1CC1    COC(O)(CC([NH-])=O)C1CC1    3.395
COC([O])(CC1CCC1)c1ccncc1  COC([O-])(CC1CCC1)c1ccncc1  3.019
COC([O])(CC=O)C(F)F        COC([O-])(CC=O)C(F)F        3.439
COC(O)([CH]C=O)C(F)F       COC(O)([CH-]C=O)C(F)F       2.939
COC(O)([CH]C=O)P(C)C       COC(O)([CH-]C=O)P(C)C       2.804
COC([O])(CCC#N)C(F)F       COC([O-])(CCC#N)C(F)F       3.658
COC(O)(C[CH]C#N)C(F)F      COC(O)(C[CH-]C#N)C(F)F      2.179